**Proton affinities, computed (isolated molecules, 298.15 K, machine-learned potential, ±0.02 eV)**

COC(COC(C)=O)OC

ion formed,atom,proton affinity (eV)
COC(COC(C)=[OH+])OC,O,9.159
COC(COC(C)=O)[OH+]C,O,9.064
COC(C[OH+]C(C)=O)OC,O,8.260

COC(COC(F)(F)F)(OC)N(C)C

ion formed,atom,proton affinity (eV)
COC(COC(F)(F)F)(OC)[NH+](C)C,N,9.768

COC(COC(F)(F)F)(OC)SC

ion formed,atom,proton affinity (eV)
COC(COC(F)(F)F)(OC)[SH+]C,S,8.736
COC(COC(F)(F)F)([OH+]C)SC,O,8.420